Conformers of C/N=C(/COC)C1CC1, calculated (gas phase, atoms numbered as in the SMILES, hydrogens last, ±0.4 kJ/mol):

conformer: shape | ΔE (kJ/mol)
1: N2-C3-C4-O5 121°; C3-C4-O5-C6 -71°; N2-C3-C7-C8 174° | 0.00
2: N2-C3-C4-O5 -111°; C3-C4-O5-C6 67°; N2-C3-C7-C8 -122° | 1.51
3: N2-C3-C4-O5 -130°; C3-C4-O5-C6 -180°; N2-C3-C7-C8 -58° | 9.24
4: N2-C3-C4-O5 -129°; C3-C4-O5-C6 -177°; N2-C3-C7-C8 -74° | 9.52
5: N2-C3-C4-O5 9°; C3-C4-O5-C6 -78°; N2-C3-C7-C8 -114° | 11.88